Tautomeric equilibria, calculated (isolated molecules, 298.15 K, ±0.5 kcal/mol):

tautomer A                  tautomer B                  ΔH (A to B) (kcal/mol)  ΔG (A to B) (kcal/mol)  B at equilibrium (%)
C=Cc1ccc(C(N)=O)nc1         C=Cc1ccc(C(=N)O)nc1         11.6                    12.2                    <1
C=Cc1ccc(N)nc1              C=Cc1ccc(=N)[nH]c1          12.9                    13.1                    <1
C=Cc1ccc(N)nc1              CC=C1C=CC(=N)N=C1           18.0                    17.8                    <1
C=Cc1ccc(NC(C)=O)cn1        C=Cc1ccc(N=C(C)O)cn1        10.0                    10.5                    <1
C=Cc1ccc(NC(C)=O)cn1        C=C(O)N=C1C=CC(=CC)N=C1     37.7                    38.4                    <1
C=Cc1ccc(NC(C)=O)cn1        C=Cc1ccc(NC(=C)O)cn1        24.4                    25.1                    <1
C=Cc1ccc(NC(C)=O)cn1        CC=C1C=CC(=NC(C)=O)C=N1     21.8                    21.6                    <1
C=Cc1ccc(NC(C)=O)nc1        C=Cc1ccc(NC(=C)O)nc1        21.2                    22.2                    <1
C=Cc1ccc(NC(C)=O)nc1        C=Cc1ccc(=NC(=C)O)[nH]c1    33.7                    34.8                    <1
C=Cc1ccc(NC(C)=O)nc1        C=C(O)N=C1C=CC(=CC)C=N1     37.6                    38.7                    <1
C=Cc1ccc(NC(C)=O)nc1        C=Cc1ccc(=NC(C)=O)[nH]c1    7.9                     8.6                     <1
C=Cc1ccc(O)cn1              CC=C1C=CC(=O)C=N1           9.0                     8.6                     <1
C=Cc1ccc(O)cn1              C=CC1=NCC(=O)C=C1           17.7                    17.0                    <1
C=Cc1ccc(O)nc1              C=Cc1ccc(=O)[nH]c1          0.3                     0.3                     37
C=Cc1ccc(O)nc1              CC=C1C=CC(=O)N=C1           14.8                    14.2                    <1
C=Cc1ccc(OC(C)=O)cn1        C=Cc1ccc(OC(=C)O)cn1        24.7                    25.0                    <1
C=Cc1ccc(OC(C)=O)nc1        C=Cc1ccc(OC(=C)O)nc1        20.4                    21.5                    <1
CC(=O)Nc1ccc(-c2ccccc2)nc1  C=C(O)Nc1ccc(-c2ccccc2)nc1  24.5                    25.1                    <1
CC(=O)Nc1ccc(-c2ccccc2)nc1  CC(O)=Nc1ccc(-c2ccccc2)nc1  9.9                     10.5                    <1
CC(=O)Nc1ccc(Br)cn1         C=C(O)N=c1ccc(Br)c[nH]1     35.9                    36.6                    <1
CC(=O)Nc1ccc(Br)cn1         CC(O)=Nc1ccc(Br)cn1         6.4                     7.2                     <1
CC(=O)Nc1ccc(Br)cn1         CC(=O)N=c1ccc(Br)c[nH]1     9.9                     10.4                    <1
CC(=O)Nc1ccc(Br)cn1         C=C(O)Nc1ccc(Br)cn1         22.2                    23.0                    <1
CC(=O)Nc1ccc(C(C)(C)C)nc1   C=C(O)Nc1ccc(C(C)(C)C)nc1   24.9                    25.6                    <1
CC(=O)Nc1ccc(C(C)(C)C)nc1   CC(O)=Nc1ccc(C(C)(C)C)nc1   9.9                     10.5                    <1